# Dissociation curves of c1cc[nH+]cc1 and ClC(Cl)Cl, H···Cl, computed (isolated molecules, molecules kept rigid in the shapes that they have in contact, zero with the same shapes far apart, machine-learned potential, ±0.1 kcal/mol)

distance (Å)	interaction energy (kcal/mol)
1.92	-6.2
2.12	-9.3
2.32	-10.0
2.52	-9.6
2.72	-8.8
3.02	-7.4
3.32	-6.2
3.82	-4.6
4.32	-3.5
5.32	-2.1
6.32	-1.3
8.32	-0.7